Bonds broken and formed, computed (isolated molecules, 298.15 K, bond dissociation enthalpies in kcal/mol, ±0.5 kcal/mol)

O=C(S)CCCO + Br (hydrogen bromide) → O=C(S)C(Br)CCO + [H][H] (hydrogen)
Broken: C-H in O=C(S)CCCO 92.5, Br-H in Br (hydrogen bromide) 87.2
Formed: C-Br in O=C(S)C(Br)CCO 60.4, H-H in [H][H] (hydrogen) 104.1
ΔH = 179.7 - 164.5 = 15.2 kcal/mol

CS(=O)(=O)Cc1ccc(F)cc1 + OO (hydrogen peroxide) → CO (methanol) + O=S(=O)(O)Cc1ccc(F)cc1
Broken: C-S in CS(=O)(=O)Cc1ccc(F)cc1 72.3, O-O in OO (hydrogen peroxide) 50.1
Formed: C-O in CO (methanol) 91.8, S-O in O=S(=O)(O)Cc1ccc(F)cc1 90.1
ΔH = 122.4 - 181.9 = -59.5 kcal/mol

CC(=O)C1C=CCC1 + S (hydrogen sulfide) → CS (methanethiol) + O=CC1C=CCC1
Broken: C-C in CC(=O)C1C=CCC1 84.3, S-H in S (hydrogen sulfide) 90.9
Formed: C-S in CS (methanethiol) 74.4, C-H in O=CC1C=CCC1 88.8
ΔH = 175.2 - 163.2 = 12.0 kcal/mol

C1CC1C1CC1 (cyclopropylcyclopropane) + CCl (chloromethane) → C (methane) + ClC1CC1C1CC1
Broken: H-C in C1CC1C1CC1 (cyclopropylcyclopropane) 108.3, C-Cl in CCl (chloromethane) 83.6
Formed: H-C in C (methane) 104.7, C-Cl in ClC1CC1C1CC1 91.7
ΔH = 191.9 - 196.4 = -4.5 kcal/mol

O=C1CC(F)CN1F + Cl (hydrogen chloride) → O=C1CC(F)CN1Cl + F (hydrogen fluoride)
Broken: N-F in O=C1CC(F)CN1F 69.1, Cl-H in Cl (hydrogen chloride) 103.0
Formed: N-Cl in O=C1CC(F)CN1Cl 63.3, F-H in F (hydrogen fluoride) 136.3
ΔH = 172.1 - 199.6 = -27.5 kcal/mol

CC(C)(C)C1CCCC(S(C)(=O)=O)N1 + Cl (hydrogen chloride) → CC(C)(CCl)C1CCCC(S(C)(=O)=O)N1 + [H][H] (hydrogen)
Broken: C-H in CC(C)(C)C1CCCC(S(C)(=O)=O)N1 101.8, Cl-H in Cl (hydrogen chloride) 103.0
Formed: C-Cl in CC(C)(CCl)C1CCCC(S(C)(=O)=O)N1 83.4, H-H in [H][H] (hydrogen) 104.1
ΔH = 204.8 - 187.5 = 17.3 kcal/mol